Enthalpies of homolysis, calculated (gas phase, 298.15 K, some bonds left out, from a machine-learned potential, ±2 kJ/mol)

CC(=O)OC1CC(=O)N(C=O)C1:

bond: radicals formed; enthalpy of homolysis (kJ/mol)
C-O: C[C]=O + [O]C1CC(=O)N(C=O)C1; 424
C-N: CC(=O)OC1C[N]C(=O)C1 + [CH]=O; 423
C-H: CC(=O)O[C]1CC(=O)N(C=O)C1 + [H]; 417
C-H: [CH2]C(=O)OC1CC(=O)N(C=O)C1 + [H]; 412
C-H: CC(=O)OC1CC(=O)N([C]=O)C1 + [H]; 407
C-H: CC(=O)OC1[CH]C(=O)N(C=O)C1 + [H]; 405
C-C: [CH3] + O=[C]OC1CC(=O)N(C=O)C1; 400
C-H: CC(=O)OC1[CH]N(C=O)C(=O)C1 + [H]; 397
C-O: CC([O])=O + O=CN1C[CH]CC1=O; 368

C=CCS(=O)(=O)NCC(=O)O:

C-H: [CH]=CCS(=O)(=O)NCC(=O)O + [H]; 468
O-H: C=CCS(=O)(=O)NCC([O])=O + [H]; 465
C-O: C=CCS(=O)(=O)NC[C]=O + [OH]; 463
C-H: C=[C]CS(=O)(=O)NCC(=O)O + [H]; 462
N-H: C=CCS(=O)(=O)[N]CC(=O)O + [H]; 434
C-C: [CH]=C + [CH2]S(=O)(=O)NCC(=O)O; 431
C-H: C=C[CH]S(=O)(=O)NCC(=O)O + [H]; 363
C-C: [CH2]NS(=O)(=O)CC=C + O=[C]O; 362
C-H: C=CCS(=O)(=O)N[CH]C(=O)O + [H]; 354
C-N: C=CCS([NH])(=O)=O + [CH2]C(=O)O; 353
N-S: C=CC[S](=O)=O + [NH]CC(=O)O; 311
C-S: [CH2]C=C + O=C(O)CN[S](=O)=O; 253

NC(=O)n1cccn1:

C-H: NC(=O)n1[c]ccn1 + [H]; 509
C-H: NC(=O)n1c[c]cn1 + [H]; 506
C-H: NC(=O)n1cc[c]n1 + [H]; 490
C-N: [NH2] + O=[C]n1cccn1; 449
C-N: N[C]=O + C1=C[N]N=C1; 426

C=NCCc1ccccc1:

C-H: C=NCCc1cc[c]cc1 + [H]; 472
C-H: C=NCCc1c[c]ccc1 + [H]; 471
C-H: C=NCCc1[c]cccc1 + [H]; 470
C-C: [CH2]CN=C + [c]1ccccc1; 435
C-H: [CH]=NCCc1ccccc1 + [H]; 408
C-H: C=NC[CH]c1ccccc1 + [H]; 377
C-H: C=N[CH]Cc1ccccc1 + [H]; 360
C-N: C=[N] + [CH2]Cc1ccccc1; 312
C-C: [CH2]N=C + [CH2]c1ccccc1; 277